Computed electron affinities of radicals (isolated molecules, 298.15 K, ±2 kJ/mol)

radical: anion, electron affinity (kJ/mol)
[NH]C(C=O)C(=O)OCC(F)(F)F: [NH-]C(C=O)C(=O)OCC(F)(F)F, 204
[CH2]S(=O)(=O)C=CCC(C)C: [CH2-]S(=O)(=O)C=CCC(C)C, 216
N[C](C=O)C(=O)OCC(F)(F)F: N[C-](C=O)C(=O)OCC(F)(F)F, 217
O=C(Cl)[C]1CO1: O=C(Cl)[C-]1CO1, 217
C=CC([CH]C(=O)O)OCC=Cc1ccco1: C=CC([CH-]C(=O)O)OCC=Cc1ccco1, 223
[C-]#[N+]CC([CH2])=O: [C-]#[N+]CC([CH2-])=O, 234
C#CCC=NC(=O)[CH]CF: C#CCC=NC(=O)[CH-]CF, 242
CC(C)(C)COC(=S)[CH]C(N)=O: CC(C)(C)COC(=S)[CH-]C(N)=O, 289
CC(C)(C)COC(=S)CC([NH])=O: CC(C)(C)COC(=S)CC([NH-])=O, 312
COC(=O)C1=N[N]C(SC)=C1: COC(=O)c1cc(SC)[n-]n1, 312
[C]#CCC=NC(=O)CCF: [C-]#CCC=NC(=O)CCF, 341
C=CC(CC([O])=O)OCC=Cc1ccco1: C=CC(CC(=O)[O-])OCC=Cc1ccco1, 346